Dissociation curves, calculated (gas phase, molecules kept rigid in the shapes that they have in contact, zero with the same shapes far apart, ±0.4 kJ/mol)

CC(=S)B(O)O and C1CCOC1 (tetrahydrofuran), H···O:

{"distance_angstrom": 1.35, "interaction_energy_kj_per_mol": -9}
{"distance_angstrom": 1.55, "interaction_energy_kj_per_mol": -36}
{"distance_angstrom": 1.75, "interaction_energy_kj_per_mol": -42}
{"distance_angstrom": 1.95, "interaction_energy_kj_per_mol": -39}
{"distance_angstrom": 2.15, "interaction_energy_kj_per_mol": -34}
{"distance_angstrom": 2.45, "interaction_energy_kj_per_mol": -25}
{"distance_angstrom": 2.75, "interaction_energy_kj_per_mol": -18}
{"distance_angstrom": 3.25, "interaction_energy_kj_per_mol": -10}
{"distance_angstrom": 3.75, "interaction_energy_kj_per_mol": -6}
{"distance_angstrom": 4.75, "interaction_energy_kj_per_mol": -2}
{"distance_angstrom": 5.75, "interaction_energy_kj_per_mol": -1}
{"distance_angstrom": 7.75, "interaction_energy_kj_per_mol": 0}

N/C=N/N and CO (methanol), N···H:

{"distance_angstrom": 1.49, "interaction_energy_kj_per_mol": -19}
{"distance_angstrom": 1.69, "interaction_energy_kj_per_mol": -41}
{"distance_angstrom": 1.89, "interaction_energy_kj_per_mol": -46}
{"distance_angstrom": 2.09, "interaction_energy_kj_per_mol": -44}
{"distance_angstrom": 2.29, "interaction_energy_kj_per_mol": -38}
{"distance_angstrom": 2.59, "interaction_energy_kj_per_mol": -29}
{"distance_angstrom": 2.89, "interaction_energy_kj_per_mol": -21}
{"distance_angstrom": 3.39, "interaction_energy_kj_per_mol": -12}
{"distance_angstrom": 3.89, "interaction_energy_kj_per_mol": -7}
{"distance_angstrom": 4.89, "interaction_energy_kj_per_mol": -3}
{"distance_angstrom": 5.89, "interaction_energy_kj_per_mol": -1}
{"distance_angstrom": 7.89, "interaction_energy_kj_per_mol": 0}

C=C[C@@H](Cl)CO and OC=O, O···H:

{"distance_angstrom": 1.34, "interaction_energy_kj_per_mol": -12}
{"distance_angstrom": 1.54, "interaction_energy_kj_per_mol": -43}
{"distance_angstrom": 1.74, "interaction_energy_kj_per_mol": -50}
{"distance_angstrom": 1.94, "interaction_energy_kj_per_mol": -46}
{"distance_angstrom": 2.14, "interaction_energy_kj_per_mol": -40}
{"distance_angstrom": 2.44, "interaction_energy_kj_per_mol": -30}
{"distance_angstrom": 2.74, "interaction_energy_kj_per_mol": -22}
{"distance_angstrom": 3.24, "interaction_energy_kj_per_mol": -13}
{"distance_angstrom": 3.74, "interaction_energy_kj_per_mol": -8}
{"distance_angstrom": 4.74, "interaction_energy_kj_per_mol": -3}
{"distance_angstrom": 5.74, "interaction_energy_kj_per_mol": -2}
{"distance_angstrom": 7.74, "interaction_energy_kj_per_mol": -1}

C[C@@H](Cl)N(C)C and C#N (hydrogen cyanide), N···H:

{"distance_angstrom": 1.67, "interaction_energy_kj_per_mol": -9}
{"distance_angstrom": 1.87, "interaction_energy_kj_per_mol": -20}
{"distance_angstrom": 2.07, "interaction_energy_kj_per_mol": -23}
{"distance_angstrom": 2.27, "interaction_energy_kj_per_mol": -22}
{"distance_angstrom": 2.47, "interaction_energy_kj_per_mol": -19}
{"distance_angstrom": 2.77, "interaction_energy_kj_per_mol": -14}
{"distance_angstrom": 3.07, "interaction_energy_kj_per_mol": -10}
{"distance_angstrom": 3.57, "interaction_energy_kj_per_mol": -5}
{"distance_angstrom": 4.07, "interaction_energy_kj_per_mol": -3}
{"distance_angstrom": 5.07, "interaction_energy_kj_per_mol": -1}
{"distance_angstrom": 6.07, "interaction_energy_kj_per_mol": 0}
{"distance_angstrom": 8.07, "interaction_energy_kj_per_mol": 0}

NCC(Cl)Cl and C=C (ethylene), Cl···C:

{"distance_angstrom": 3.26, "interaction_energy_kj_per_mol": -6}
{"distance_angstrom": 3.46, "interaction_energy_kj_per_mol": -10}
{"distance_angstrom": 3.66, "interaction_energy_kj_per_mol": -11}
{"distance_angstrom": 3.86, "interaction_energy_kj_per_mol": -10}
{"distance_angstrom": 4.06, "interaction_energy_kj_per_mol": -9}
{"distance_angstrom": 4.36, "interaction_energy_kj_per_mol": -7}
{"distance_angstrom": 4.66, "interaction_energy_kj_per_mol": -5}
{"distance_angstrom": 5.16, "interaction_energy_kj_per_mol": -3}
{"distance_angstrom": 5.66, "interaction_energy_kj_per_mol": -2}
{"distance_angstrom": 6.66, "interaction_energy_kj_per_mol": -1}
{"distance_angstrom": 7.66, "interaction_energy_kj_per_mol": 0}
{"distance_angstrom": 9.66, "interaction_energy_kj_per_mol": 0}

CC(=N)OCBr and c1ccoc1 (furan), Br···C:

{"distance_angstrom": 3.48, "interaction_energy_kj_per_mol": -11}
{"distance_angstrom": 3.68, "interaction_energy_kj_per_mol": -18}
{"distance_angstrom": 3.88, "interaction_energy_kj_per_mol": -19}
{"distance_angstrom": 4.08, "interaction_energy_kj_per_mol": -18}
{"distance_angstrom": 4.28, "interaction_energy_kj_per_mol": -17}
{"distance_angstrom": 4.58, "interaction_energy_kj_per_mol": -13}
{"distance_angstrom": 4.88, "interaction_energy_kj_per_mol": -10}
{"distance_angstrom": 5.38, "interaction_energy_kj_per_mol": -6}
{"distance_angstrom": 5.88, "interaction_energy_kj_per_mol": -4}
{"distance_angstrom": 6.88, "interaction_energy_kj_per_mol": -2}
{"distance_angstrom": 7.88, "interaction_energy_kj_per_mol": -1}
{"distance_angstrom": 9.88, "interaction_energy_kj_per_mol": 0}